Bond dissociation enthalpy by substituent, computed (gas phase, 298.15 K, from a machine-learned potential, ±2 kJ/mol):

substituent,molecule,product,bond dissociation enthalpy (kJ/mol)
tert-butyl,C=C(C)COCC(C)(C)C,C=C(C)[CH]OCC(C)(C)C + [H],345
acetamido,C=C(C)COCNC(C)=O,C=C(C)[CH]OCNC(C)=O + [H],346
dihydroxyboryl,C=C(C)COCB(O)O,C=C(C)[CH]OCB(O)O + [H],347
methoxy,C=C(C)COCOC,C=C(C)[CH]OCOC + [H],347
dimethylphosphino,C=C(C)COCP(C)C,C=C(C)[CH]OCP(C)C + [H],349